## Isomers (calculated, isolated molecules, 298.15 K)

### C4H3BrS (±0.013 eV)

isomer	relative enthalpy (eV)
C#CC(=S)CBr	2.113
Brc1cccs1	0.093
Brc1ccsc1	0.000

### C11H21BN4O3 (±0.013 eV)

isomer	relative enthalpy (eV)
N[C@@H](CO[C@H]1CCCN[C@H](B(O)O)C1)n1cccn1	0.218
N[C@@H](CO[C@@H]1CCCN[C@@H](B(O)O)C1)n1cccn1	0.192
N[C@@H](CO[C@H]1CCCN[C@@H](B(O)O)C1)n1cccn1	0.115
N[C@@H](CO[C@@H]1CCCN[C@H](B(O)O)C1)n1cccn1	0.000

### C8H12NOPS (±0.02 eV)

isomer	relative enthalpy (eV)
CP(C)C[C@@H](N=O)c1cccs1	2.773
CP(C)/C(Cc1cccs1)=N/O	2.096
C[S@@](=O)[P@H]Cc1ccc(N)cc1	0.973
CC(=O)Nc1ccc(P(C)C)s1	0.000

### C15H26N2O2 (±0.013 eV)

isomer	relative enthalpy (eV)
CO[C@@]12CC[C@@H](NC(C)=O)CC[C@@]13CCCC[C@@H]3N2	0.565
CO[C@@]12CC[C@@H](NC(C)=O)CC[C@]13CCCC[C@@H]3N2	0.234
CO[C@@]12CC[C@H](NC(C)=O)CC[C@@]13CCCC[C@H]3N2	0.114
CO[C@@]12CC[C@@H](NC(C)=O)CC[C@@]13CCCC[C@H]3N2	0.000

### C9H10O3 (±0.01 eV)

isomer	relative enthalpy (eV)
C#CC/C=C\[C@@H](C=O)CC(=O)O	0.065
C#CC/C=C/[C@@H](C=O)CC(=O)O	0.000

### C9H10FNO3 (±0.03 eV)

isomer	relative enthalpy (eV)
OCCOc1ccc(F)c(/C=N/O)c1	2.360
Cc1nc(CO)ccc1C(=O)OCF	0.000

### C4H8SSi (±0.007 eV)

isomer	relative enthalpy (eV)
C=C(S)/C=C\[SiH3]	0.132
C=C(S)/C=C/[SiH3]	0.000

### C9H18O2SSi (±0.01 eV)

isomer	relative enthalpy (eV)
C=C(CO/C=C\[Si](C)(C)C)[S@@](C)=O	0.043
C=C(CO/C=C/[Si](C)(C)C)[S@@](C)=O	0.000